Conformers (calculated, isolated molecules, atoms numbered as in the SMILES, hydrogens last, ±0.004 eV)

C=CCOC/C=C\CCO:

conformer: shape | ΔE (eV)
1: C1-C2-C3-O4 10°; C2-C3-O4-C5 81°; C3-O4-C5-C6 179°; O4-C5-C6-C7 -97°; C6-C7-C8-C9 87°; hydrogen bond O10-H···O4 1.99 Å | 0.000
2: C1-C2-C3-O4 -126°; C2-C3-O4-C5 -179°; C3-O4-C5-C6 180°; O4-C5-C6-C7 66°; C6-C7-C8-C9 -107°; hydrogen bond O10-H···O4 1.95 Å | 0.034
3: C1-C2-C3-O4 124°; C2-C3-O4-C5 174°; C3-O4-C5-C6 68°; O4-C5-C6-C7 88°; C6-C7-C8-C9 -88°; hydrogen bond O10-H···O4 1.93 Å | 0.055
4: C1-C2-C3-O4 9°; C2-C3-O4-C5 80°; C3-O4-C5-C6 -173°; O4-C5-C6-C7 124°; C6-C7-C8-C9 98° | 0.079

C=CC#Cc1cnncc1NC(F)(F)F:

1: C9-C10-N11-C12 18°; C10-N11-C12-F13 -69° | 0.000
2: C9-C10-N11-C12 16°; C10-N11-C12-F13 53° | 0.001
3: C9-C10-N11-C12 -146°; C10-N11-C12-F13 30° | 0.195
4: C9-C10-N11-C12 147°; C10-N11-C12-F13 -151° | 0.201

COC(=O)[C@@H]1C[C@@H](NC(C)=O)CO1:

1: C1-O2-C3-O4 -2°; O2-C3-C5-C6 -87°; C6-C7-N8-C9 -76°; C7-N8-C9-C10 175° | 0.000
2: C1-O2-C3-O4 -2°; O2-C3-C5-C6 -90°; C6-C7-N8-C9 -79°; C7-N8-C9-C10 177° | 0.000
3: C1-O2-C3-O4 -1°; O2-C3-C5-C6 82°; C6-C7-N8-C9 -168°; C7-N8-C9-C10 -174° | 0.054
4: C1-O2-C3-O4 -1°; O2-C3-C5-C6 -87°; C6-C7-N8-C9 -76°; C7-N8-C9-C10 177° | 0.063
5: C1-O2-C3-O4 -1°; O2-C3-C5-C6 -82°; C6-C7-N8-C9 -174°; C7-N8-C9-C10 -180° | 0.086